Tautomeric equilibria (calculated, gas phase, 298.15 K, ±3 kJ/mol)

| tautomer A | tautomer B | ΔH (A to B) (kJ/mol) | ΔG (A to B) (kJ/mol) | B at equilibrium (%) |
| --- | --- | --- | --- | --- |
| CC(=O)NC(NC(=O)c1ccccc1)C(C)(C)C | C=C(O)NC(N=C(O)c1ccccc1)C(C)(C)C | 146.3 | 151.3 | <1 |
| CC(=O)NC(NC(=O)c1ccccc1)C(C)(C)C | CC(=O)NC(N=C(O)c1ccccc1)C(C)(C)C | 26.0 | 28.0 | <1 |
| CC(=O)NC(NC(=O)c1ccccc1)C(C)(C)C | CC(O)=NC(NC(=O)c1ccccc1)C(C)(C)C | 29.6 | 33.8 | <1 |
| CC(=O)NC(NC(=O)c1ccccc1)C(C)(C)C | C=C(O)NC(NC(=O)c1ccccc1)C(C)(C)C | 100.4 | 102.5 | <1 |
| CC(=O)NC(NC(=O)c1ccccc1)C(C)=O | CC(=O)NC(NC(=O)c1ccccc1)=C(C)O | 35.2 | 37.3 | <1 |
| CC(=O)NC(NC(=O)c1ccccc1)C(C)=O | C=C(O)NC(NC(=O)c1ccccc1)=C(C)O | 137.4 | 140.9 | <1 |
| CC(=O)NC(NC(=O)c1ccccc1)C(C)=O | C=C(O)NC(N=C(O)c1ccccc1)C(C)=O | 151.5 | 156.2 | <1 |
| CC(=O)NC(NC(=O)c1ccccc1)C(C)=O | CC(=O)NC(N=C(O)c1ccccc1)C(C)=O | 33.0 | 34.2 | <1 |
| CC(=O)NC(NC(=O)c1ccccc1)C(F)(F)F | CC(=O)NC(N=C(O)c1ccccc1)C(F)(F)F | 26.2 | 29.2 | <1 |
| CC(=O)NC(NC(=O)c1ccccc1)C(F)(F)F | C=C(O)NC(N=C(O)c1ccccc1)C(F)(F)F | 146.2 | 150.7 | <1 |
| CC(=O)NC(NC(=O)c1ccccc1)C(F)(F)F | C=C(O)NC(NC(=O)c1ccccc1)C(F)(F)F | 109.1 | 112.7 | <1 |
| CC(=O)NC(NC(=O)c1ccccc1)C(F)(F)F | CC(O)=NC(N=C(O)c1ccccc1)C(F)(F)F | 89.8 | 93.0 | <1 |
| CC(=O)NC(NC(=O)c1ccccc1)C(N)=O | C=C(O)NC(NC(=O)c1ccccc1)C(N)=O | 100.2 | 102.8 | <1 |
| CC(=O)NC(NC(=O)c1ccccc1)C(N)=O | CC(=O)NC(NC(=O)c1ccccc1)C(=N)O | 47.7 | 49.3 | <1 |
| CC(=O)NC(NC(=O)c1ccccc1)C(N)=O | CC(O)=NC(N=C(O)c1ccccc1)C(N)=O | 75.4 | 80.6 | <1 |
| CC(=O)NC(NC(=O)c1ccccc1)C(N)=O | C=C(O)NC(NC(=O)c1ccccc1)=C(N)O | 192.8 | 196.4 | <1 |